Isomers of C19H31N3O2, computed (gas phase, 298.15 K, ±1.4 kJ/mol)

| isomer | enthalpy above the lowest of these (kJ/mol) |
| --- | --- |
| C[C@@H](N1CCOC[C@@H]2CCCC[C@H]21)C1(Nc2cnoc2)CCCC1 | 7.0 |
| C[C@@H](N1CCOC[C@H]2CCCC[C@H]21)C1(Nc2cnoc2)CCCC1 | 0.0 |
| C[C@@H](N1CCOC[C@H]2CCCC[C@@H]21)C1(Nc2cnoc2)CCCC1 | 12.6 |
| C[C@@H](N1CCOC[C@@H]2CCCC[C@@H]21)C1(Nc2cnoc2)CCCC1 | 8.1 |